Calculated proton affinities (isolated molecules, 298.15 K, machine-learned potential, ±0.02 eV)

CN(C=O)CS(C)=O:

ion formed	atom	proton affinity (eV)
CN(C=O)CS(C)=[OH+]	O	9.455
CN(C=[OH+])CS(C)=O	O	9.359

CN(C=O)C[SiH3]:

ion formed	atom	proton affinity (eV)
CN(C=[OH+])C[SiH3]	O	9.272

CN(C=O)Cc1ccc(C#N)cc1:

ion formed	atom	proton affinity (eV)
CN(C=[OH+])Cc1ccc(C#N)cc1	O	9.015
CN(C=O)Cc1ccc(C#[NH+])cc1	N	8.489

CN(C=O)Cc1ccc(C(F)(F)F)cc1:

ion formed	atom	proton affinity (eV)
CN(C=[OH+])Cc1ccc(C(F)(F)F)cc1	O	9.100

CN(C=O)Cc1ccc(F)cc1:

ion formed	atom	proton affinity (eV)
CN(C=[OH+])Cc1ccc(F)cc1	O	9.205

CN(C=O)Cc1ccc(N)cc1:

ion formed	atom	proton affinity (eV)
CN(C=[OH+])Cc1ccc(N)cc1	O	9.534
CN(C=O)Cc1ccc([NH3+])cc1	N	9.139

CN(C=O)Cc1ccc([N+](=O)[O-])cc1:

ion formed	atom	proton affinity (eV)
CN(C=[OH+])Cc1ccc([N+](=O)[O-])cc1	O	8.997

CN(C=O)Cc1ccco1:

ion formed	atom	proton affinity (eV)
CN(C=[OH+])Cc1ccco1	O	9.327

CN(C=O)Cc1cccs1:

ion formed	atom	proton affinity (eV)
CN(C=[OH+])Cc1cccs1	O	9.271

CN(C=O)Cc1ccncc1:

ion formed	atom	proton affinity (eV)
CN(C=O)Cc1cc[nH+]cc1	N	9.838
CN(C=[OH+])Cc1ccncc1	O	9.089

COC(=O)CN(C=O)CC(C)(C)C:

ion formed	atom	proton affinity (eV)
COC(=O)CN(C=[OH+])CC(C)(C)C	O	9.486

COC(=O)CN(C=O)CCC(=O)O:

ion formed	atom	proton affinity (eV)
COC(=O)CN(C=[OH+])CCC(=O)O	O	9.343
COC(=O)CN(C=O)CCC(O)=[OH+]	O	9.264